## Reaction enthalpies from bond strengths, computed (isolated molecules, 298.15 K, bond dissociation enthalpies in kJ/mol, from a machine-learned potential, ±2 kJ/mol)

NCn1cnnn1 + CCl (chloromethane) → CNCn1cnnn1 + Cl (hydrogen chloride): ΔH -6.5 kJ/mol
  broken: N-H in NCn1cnnn1 431.4, C-Cl in CCl (chloromethane) 349.7
  formed: N-C in CNCn1cnnn1 356.5, H-Cl in Cl (hydrogen chloride) 431.1

CC(=O)CNC(=O)NCO + [H][H] (hydrogen) → C (methane) + O=CCNC(=O)NCO: ΔH -19.3 kJ/mol
  broken: C-C in CC(=O)CNC(=O)NCO 364.1, H-H in [H][H] (hydrogen) 435.4
  formed: C-H in C (methane) 438.0, C-H in O=CCNC(=O)NCO 380.8

O=CC1CCOCC1 + OO (hydrogen peroxide) → O (water) + O=C(O)C1CCOCC1: ΔH -370.4 kJ/mol
  broken: H-C in O=CC1CCOCC1 373.7, O-O in OO (hydrogen peroxide) 209.5
  formed: H-O in O (water) 496.4, C-O in O=C(O)C1CCOCC1 457.2